Heats of reaction, calculated (isolated molecules, 298.15 K, ±0.03 eV):

reaction: ΔH (eV); ΔG (eV)
- NCCC(=O)O + OCS → NCCC(=O)OCS + O: -0.137; -0.061
- CCCN + O=COCS → NCCC(=O)OCS + C: -0.504; -0.404
- NCCC(=O)OC(S)Cl + Cl → NCCC(=O)OCS + ClCl: 1.052; 1.032
- CC(=O)OCS + CCN → NCCC(=O)OCS + C: -0.168; -0.044
- NC(Cl)CC(=O)OCS + Cl → NCCC(=O)OCS + ClCl: 1.463; 1.435
- NC(Cl)COC(=O)CBr + Cl → NCCOC(=O)CBr + ClCl: 1.489; 1.451
- CCN + COC(=O)CBr → NCCOC(=O)CBr + C: -0.262; -0.150
- NCCOC(=O)CCl + Br → NCCOC(=O)CBr + Cl: -0.120; -0.108
- NCCOC(=O)CN + Br → NCCOC(=O)CBr + N: -0.034; -0.031
- NCCOC(=O)C(Cl)Br + Cl → NCCOC(=O)CBr + ClCl: 1.007; 0.990
- NCCO + O=C(O)CBr → NCCOC(=O)CBr + O: -0.165; -0.102
- CCBr + NCCOC=O → NCCOC(=O)CBr + C: -0.204; -0.110
- NCCOC(=O)CCO → NCCOC(=O)CC=O + [H][H]: 0.882; 0.510
- NCCOC(=O)CC(O)O → NCCOC(=O)CC=O + O: 0.452; -0.049
- CCC=O + NCCOC=O → NCCOC(=O)CC=O + C: -0.322; -0.207
- CN=CCC(=O)OCCN + O → NCCOC(=O)CC=O + CN: 0.284; 0.211
- CCN + COC(=O)CC=O → NCCOC(=O)CC=O + C: -0.285; -0.144
- COC(O)CC(=O)OCCN → NCCOC(=O)CC=O + CO: 0.654; 0.090
- N#CC(O)CC(=O)OCCN → NCCOC(=O)CC=O + C#N: 0.767; 0.235
- NCCOC(=O)CC(=O)O + O → NCCOC(=O)CC=O + OO: 3.863; 3.748
- NCCC(=O)OC(Cl)CN + Cl → NCCOC(=O)CCN + ClCl: 1.336; 1.305
- NCCC(=O)O + NCCO → NCCOC(=O)CCN + O: -0.116; -0.065
- NCCC(=O)OCC(N)Cl + Cl → NCCOC(=O)CCN + ClCl: 1.415; 1.407
- CCC(=O)OCCN + CN → NCCOC(=O)CCN + C: -0.247; -0.137
- CCN + COC(=O)CCN → NCCOC(=O)CCN + C: -0.249; -0.153